Binding of pairs of molecules (calculated, gas phase, best geometry found, against the relaxed molecules far apart, machine-learned potential, ±0.4 kJ/mol)

pair: energy gained on contact (kJ/mol); closest contact
ClC[C@@H]1CCO1 with C#C (acetylene): 17; O···H 2.18 Å
[SiH3]c1ccco1 with c1ccoc1 (furan): 14; H···O 2.65 Å
C/N=C/Cl with Clc1ccccc1 (chlorobenzene): 19; H···C 2.92 Å